Computed geometry (gas phase, Å, at the energy minimum):

40
C19H17NO2S
C 0.873 4.558 -0.157
C -1.364 -1.989 -0.090
H -0.622 6.030 0.157
H -1.098 -5.692 -1.749
C 3.100 3.021 -0.678
C -1.210 4.028 0.489
C -0.534 2.838 0.390
H 2.087 6.287 -0.646
C -0.792 -1.677 2.244
H 0.412 -3.048 0.385
H -2.136 -4.283 -1.788
H -2.327 -2.275 -0.526
O -0.561 -1.396 -1.085
C 3.151 4.422 -0.803
H -0.020 -1.507 -3.010
N -0.368 5.061 0.160
H 2.769 -0.552 2.322
C 0.609 -1.240 2.278
C -1.087 -4.561 0.097
H 1.888 1.303 -0.194
H -2.064 -4.793 0.527
C 1.938 2.380 -0.291
C -1.303 0.372 0.835
C 0.807 3.159 -0.025
H -0.380 -5.296 0.480
H -1.253 -1.497 3.212
C -0.656 -3.189 0.569
C -1.015 1.530 0.646
O -0.914 -3.063 1.964
S 0.113 -3.756 -2.333
H -2.232 4.211 0.771
H -2.652 -1.117 1.385
C -1.177 -4.655 -1.428
C 1.758 -0.877 2.300
H 4.076 4.892 -1.107
C -1.604 -1.022 1.097
H 3.987 2.442 -0.891
C 2.043 5.211 -0.547
H -1.638 -2.171 -2.656
C -0.604 -2.088 -2.303

Structure: C#C[C@@H]1O[C@H]2CCSCO[C@@H]2[C@@H]1C#Cc1c[nH]c2ccccc12

40
C19H17NO2S
C 3.216 2.533 -1.094
H 0.005 2.438 -2.847
S 1.546 4.237 -2.602
C 1.417 1.730 1.925
H 1.952 3.662 0.245
C -1.897 -3.103 0.398
C 0.260 -3.614 0.820
C 0.766 2.012 -0.398
C 1.162 2.939 2.720
H 1.603 0.887 2.587
C 2.132 2.619 -0.037
C -0.597 -2.550 0.680
H 4.030 3.199 -0.808
C -0.275 -1.173 0.785
H -0.641 1.992 1.226
H 3.572 3.152 -3.134
O 2.560 1.877 1.099
C -2.826 -5.359 0.135
H -0.032 -5.702 0.696
H 0.873 1.207 -1.132
H -0.790 3.991 -2.473
H -3.276 -1.461 0.167
C 0.030 3.328 -2.210
H 1.314 -3.615 1.034
C -4.221 -3.377 -0.090
H -2.704 -6.433 0.126
H 2.257 2.006 -2.972
N -0.431 -4.786 0.643
C -3.152 -2.535 0.158
C -4.059 -4.775 -0.100
C -0.054 0.014 0.862
H 0.750 4.806 3.938
O -0.161 2.971 -0.867
H 3.613 1.516 -1.090
H -5.200 -2.960 -0.279
C 0.251 1.436 0.941
C -1.753 -4.504 0.383
C 0.940 3.931 3.366
C 2.731 2.869 -2.503
H -4.914 -5.405 -0.297

Structure: C#C[C@@H]1O[C@H]2CCSCO[C@@H]2[C@H]1C#Cc1c[nH]c2ccccc12

23
C9H8N2O4
O 0.261 -0.583 -1.497
C 0.209 -1.814 -0.786
O -0.245 2.893 -0.641
N -0.270 -2.309 1.640
H -3.545 1.988 0.719
H 1.338 1.111 -1.719
O -0.231 -1.536 2.775
H 3.245 -3.898 -1.412
C 0.307 -0.213 1.203
C 1.399 -2.638 -1.034
H -2.816 2.488 -0.836
H 1.503 1.518 0.808
H 2.173 -0.173 -0.812
C 1.217 0.331 -0.973
H -2.470 3.414 0.635
C 0.059 -1.503 0.677
C 2.384 -3.302 -1.231
O -1.589 1.537 0.541
C -2.676 2.424 0.239
C 0.708 0.934 0.345
H -0.674 -2.330 -1.156
N 0.131 -0.244 2.491
C -0.418 1.907 0.026

Structure: C#C[C@@H]1OC[C@@H](C(=O)OC)c2nonc21

45
C18H24O3
C 2.520 -1.207 -2.688
H -5.083 -0.276 1.178
C 1.883 1.173 -1.043
H -0.494 -0.169 2.684
H -2.018 -1.615 1.664
C -2.144 0.904 0.816
C -0.018 -0.191 -0.193
C -1.000 -1.832 1.348
H -4.265 1.236 3.302
C -1.569 1.406 -1.508
H 0.424 0.232 -2.303
H -0.187 -2.287 -0.625
H -2.379 2.122 -1.385
H 3.494 -3.012 -2.065
H -0.820 1.863 -2.152
C 0.013 -0.959 2.135
C -4.167 0.253 1.369
H 1.983 -0.811 -3.558
H 2.620 0.365 2.034
H 0.599 3.937 2.706
H -1.736 2.059 2.604
H -0.441 1.899 0.238
C 2.967 -2.627 -2.935
C 0.944 3.015 2.306
H 1.547 -1.225 0.716
H -1.973 0.530 -2.016
C -3.724 1.010 2.400
C -0.798 -1.516 -0.159
H 1.292 2.091 -0.950
H 3.388 -0.565 -2.508
H 3.639 -2.667 -3.792
O 1.665 -1.209 -1.562
C 1.889 0.719 1.304
H -1.743 -1.463 -0.695
H -0.827 -2.891 1.537
C -0.993 1.037 -0.131
C 1.333 1.973 1.841
C 0.898 -0.403 1.032
O 2.658 0.957 0.125
H 2.111 -3.269 -3.132
C 0.952 -0.001 -1.374
O -3.226 0.184 0.390
C -2.410 1.444 2.034
H 2.607 1.331 -1.839
H 0.590 -1.544 2.851

Structure: C#C[C@@H]1OC[C@@H](OCC)[C@@]2([C@@H](C)c3ccco3)CCC[C@H]12

45
C18H24O3
C 2.359 -0.099 2.707
C -2.039 1.162 1.562
C 3.140 0.302 3.534
C -2.649 -2.924 1.550
H -2.071 1.581 -0.605
H 1.907 2.295 -4.963
C 1.391 -0.554 1.698
O -2.444 -1.825 0.776
H -1.252 -0.620 2.565
H 0.239 1.886 -4.542
C 0.974 1.081 -0.743
H -2.894 0.512 1.389
C -0.579 -3.040 0.745
H -2.402 2.046 2.083
H -3.620 -3.006 2.002
C -1.370 1.545 0.225
H 1.437 2.872 -2.581
C -0.229 0.533 0.034
H 0.971 -1.505 2.016
H 0.733 1.463 1.651
O 0.765 0.978 -2.140
H -1.857 -1.560 -2.273
H 3.833 0.638 4.265
H -2.711 -0.367 -1.306
H 1.073 2.145 -0.489
C -0.692 -0.820 -0.621
C -1.740 -0.625 -1.724
H 0.197 -1.241 -1.086
H -0.926 2.539 0.313
C 1.606 1.833 -2.890
H -1.429 0.150 -2.418
H 0.423 -3.357 0.511
C -0.958 0.412 2.380
H 2.905 1.034 0.289
C 2.273 0.357 -0.294
C -1.543 -3.706 1.568
C 1.283 1.645 -4.352
C 0.282 0.476 1.491
O 2.033 -0.825 0.454
H 2.660 1.602 -2.699
H -0.772 0.876 3.347
H -1.431 -4.639 2.092
C -1.164 -1.896 0.301
H 2.829 0.035 -1.172
H 1.458 0.613 -4.649

Structure: C#C[C@@H]1OC[C@@H](OCC)[C@]2([C@H](C)c3ccco3)CCC[C@@H]12